Geometry and vibrations (computed, isolated molecules, Å, at the energy minimum)

**O=S(=O)(/C=C/C1(O)CCC1)[C@H]1C[C@@H]2COCS[C@@H]2C1, C13H20O4S2**

39
O=S(=O)(/C=C/C1(O)CCC1)[C@H]1C[C@@H]2COCS[C@@H]2C1 C13H20O4S2
H 1.039 3.708 4.529
H -2.192 2.259 1.009
H 0.802 -0.148 -1.786
H 1.445 4.511 2.437
H 1.268 -4.586 -2.108
C -0.866 -4.608 -2.610
H -1.804 -4.428 -2.088
C -0.583 -3.530 -3.678
S -0.068 1.663 3.934
H 1.908 2.255 5.091
H -1.423 -3.013 -4.137
H 0.083 3.511 0.721
S -1.295 0.570 -0.780
C -0.622 0.758 0.856
O -2.572 -0.076 -0.660
H -0.835 -5.645 -2.932
H 1.155 1.584 -0.154
H 0.285 -4.017 -0.734
C 1.378 2.703 4.255
H -1.160 3.480 2.795
O 2.262 2.770 3.172
H 1.357 -1.556 -3.650
C -0.591 -1.757 -1.894
O -1.199 1.841 -1.447
O 1.500 -2.253 -3.004
C -1.584 1.647 1.677
C -0.661 2.566 2.472
H -0.559 -0.249 1.263
H 1.455 0.908 1.451
H -1.601 -2.053 -1.630
H 2.496 3.588 1.350
C -0.184 -0.532 -1.568
C 1.705 3.502 2.092
H -2.255 1.059 2.298
C 0.350 -4.079 -1.818
H 0.092 -3.904 -4.446
C 0.480 2.838 1.487
C 0.745 1.472 0.849
C 0.248 -2.761 -2.616

Vibrational wavenumbers, cm⁻¹: 15, 32, 37, 48, 96, 107, 123, 144, 162, 180, 216, 227, 253, 264, 284, 306, 326, 345, 377, 386, 398, 451, 467, 474, 484, 522, 568, 610, 632, 660, 687, 702, 737, 761, 789, 800, 832, 849, 860, 885, 906, 924, 934, 939, 942, 958, 982, 996, 998, 1001, 1024, 1040, 1055, 1056, 1089, 1133, 1136, 1158, 1162, 1177, 1197, 1198, 1211, 1236, 1243, 1252, 1258, 1270, 1281, 1282, 1291, 1304, 1307, 1315, 1326, 1328, 1343, 1347, 1357, 1361, 1373, 1384, 1414, 1477, 1479, 1484, 1492, 1493, 1503, 1516, 1682, 2992, 3004, 3029, 3056, 3071, 3073, 3076, 3077, 3082, 3100, 3104, 3126, 3130, 3130, 3136, 3139, 3150, 3163, 3206, 3812
Zero-point energy: 203.5 kcal/mol
Entropy at 298.15 K (vibrations below 60 cm^-1 counted as 60): 579.6 J/(mol K)
Rotational constants (GHz): 0.657, 0.140, 0.134

**O=S(=O)(/C=C\C1(O)CCC1)[C@H]1C[C@H]2COCS[C@H]2C1, C13H20O4S2**

39
O=S(=O)(/C=C\C1(O)CCC1)[C@H]1C[C@H]2COCS[C@H]2C1 C13H20O4S2
C -2.622 -1.454 -1.116
H 4.090 3.429 2.671
C 3.425 2.273 -0.292
C 1.140 1.127 0.106
C -2.685 -0.109 -0.459
H 5.019 2.286 1.665
H -4.606 -1.957 -0.114
H 4.470 2.029 -0.521
C -1.978 0.435 0.536
H 0.915 1.869 0.872
H -4.930 -2.223 -3.042
H -2.612 -0.393 -3.120
H -4.964 -0.649 -2.239
O 3.388 3.180 0.793
C 1.934 -0.826 1.395
H -1.402 -2.336 0.105
O -0.593 0.560 2.680
H -2.444 -2.166 -3.136
C 3.055 0.211 1.218
H 0.515 -0.920 -0.274
C 2.654 0.986 -0.044
S -0.745 -0.309 1.551
C 0.738 -0.274 0.575
C -3.998 -2.176 -0.988
C -2.905 -1.320 -2.631
H -3.458 0.533 -0.874
H 3.006 2.805 -1.144
H 2.856 0.331 -0.900
H 4.034 -0.258 1.116
O -1.469 -2.197 -0.853
O -1.078 -1.696 1.787
H 0.647 1.408 -0.823
C 4.016 2.642 1.926
H 1.681 -0.968 2.446
S 3.074 1.296 2.676
H -2.179 1.446 0.864
H 2.237 -1.793 1.000
H -3.823 -3.247 -1.060
C -4.402 -1.574 -2.350

Vibrational wavenumbers, cm⁻¹: 18, 25, 40, 69, 81, 115, 147, 159, 196, 209, 231, 235, 246, 274, 293, 297, 355, 368, 397, 405, 446, 467, 492, 509, 528, 577, 607, 639, 678, 680, 693, 700, 718, 740, 744, 793, 797, 842, 861, 874, 911, 921, 927, 937, 940, 959, 975, 994, 1000, 1012, 1034, 1048, 1050, 1067, 1091, 1137, 1146, 1152, 1160, 1166, 1192, 1202, 1215, 1233, 1250, 1256, 1265, 1272, 1273, 1274, 1278, 1308, 1325, 1333, 1335, 1340, 1348, 1361, 1367, 1386, 1394, 1417, 1431, 1476, 1478, 1489, 1493, 1499, 1502, 1516, 1665, 2984, 3000, 3004, 3063, 3066, 3071, 3073, 3074, 3078, 3092, 3101, 3118, 3126, 3129, 3132, 3136, 3138, 3148, 3192, 3642
Zero-point energy: 204.0 kcal/mol
Entropy at 298.15 K (vibrations below 60 cm^-1 counted as 60): 567.3 J/(mol K)
Rotational constants (GHz): 0.771, 0.161, 0.150

**NCc1cc(-c2ccccc2)ccn1, C12H12N2**

26
NCc1cc(-c2ccccc2)ccn1 C12H12N2
N 0.586 -2.161 -1.875
C -0.097 3.200 1.737
H -1.362 0.397 -0.900
C -0.509 -0.269 -0.898
H -1.207 -3.449 -3.138
C 0.426 0.927 1.095
H 0.264 3.711 3.792
H -0.343 2.418 -0.244
C -1.479 -1.463 -2.913
H 2.353 -0.989 0.736
H -2.458 -3.086 -2.180
H 1.180 -0.318 2.674
C 0.310 2.936 3.041
C -0.043 2.202 0.773
H -0.452 4.186 1.470
C 0.486 -0.135 0.070
C 1.538 -2.032 -0.951
H -2.310 -0.784 -2.725
H 2.348 -2.748 -1.001
H -1.043 -1.179 -3.872
C 0.836 0.672 2.406
N -1.995 -2.820 -3.040
C -0.425 -1.283 -1.846
H 1.084 1.452 4.386
C 0.775 1.668 3.373
C 1.537 -1.051 0.031

Vibrational wavenumbers, cm⁻¹: 34, 54, 90, 103, 164, 230, 261, 286, 315, 352, 411, 417, 458, 521, 573, 623, 629, 666, 709, 743, 766, 776, 857, 860, 861, 890, 918, 939, 949, 991, 991, 1008, 1011, 1018, 1045, 1075, 1102, 1119, 1127, 1171, 1174, 1202, 1223, 1254, 1309, 1323, 1335, 1355, 1371, 1397, 1440, 1483, 1488, 1511, 1539, 1597, 1631, 1645, 1656, 1672, 3047, 3097, 3170, 3180, 3182, 3185, 3193, 3200, 3202, 3211, 3492, 3574
Zero-point energy: 135.0 kcal/mol
Entropy at 298.15 K (vibrations below 60 cm^-1 counted as 60): 449.5 J/(mol K)
Rotational constants (GHz): 1.818, 0.347, 0.307

**CCc1cscc1Br, C6H7BrS**

15
CCc1cscc1Br C6H7BrS
C 0.436 1.660 -1.350
C -0.081 -0.257 0.216
H 0.165 2.415 -0.613
S -2.220 -0.813 1.534
H -0.440 1.461 -1.968
H 1.209 2.079 -1.991
Br 1.793 -2.378 0.879
C -1.351 0.192 0.454
H 1.828 0.604 -0.090
C 0.156 -1.457 0.953
H -1.822 1.070 0.045
C 0.932 0.390 -0.678
H 1.243 -0.336 -1.433
H -0.953 -2.750 2.337
C -0.897 -1.880 1.706

Vibrational wavenumbers, cm⁻¹: 72, 139, 166, 214, 238, 294, 316, 469, 469, 551, 625, 708, 713, 786, 816, 873, 887, 962, 1034, 1089, 1112, 1180, 1193, 1297, 1335, 1411, 1426, 1458, 1485, 1509, 1516, 1575, 3035, 3043, 3066, 3116, 3126, 3250, 3264
Zero-point energy: 71.2 kcal/mol
Entropy at 298.15 K (vibrations below 60 cm^-1 counted as 60): 386.7 J/(mol K)
Rotational constants (GHz): 1.491, 0.878, 0.556

**ClN1CCCC1, C4H8ClN**

14
ClN1CCCC1 C4H8ClN
C 0.917 -0.109 -0.865
C -1.191 0.238 0.298
H -1.136 1.240 0.740
H 1.775 -0.970 0.981
C 1.039 -0.242 0.652
Cl -0.553 -0.550 2.730
H 1.261 0.726 1.116
H 1.578 0.667 -1.243
H -0.720 1.176 -1.602
C -0.580 0.220 -1.103
H 1.183 -1.044 -1.352
N -0.310 -0.690 1.016
H -1.047 -0.548 -1.712
H -2.218 -0.113 0.344

Vibrational wavenumbers, cm⁻¹: 101, 188, 288, 390, 445, 640, 736, 833, 859, 913, 973, 978, 992, 1070, 1125, 1154, 1224, 1225, 1259, 1282, 1324, 1327, 1358, 1377, 1494, 1511, 1514, 1534, 2994, 2996, 3078, 3087, 3116, 3123, 3127, 3142
Zero-point energy: 75.4 kcal/mol
Entropy at 298.15 K (vibrations below 60 cm^-1 counted as 60): 325.6 J/(mol K)
Rotational constants (GHz): 6.897, 1.981, 1.635

**C=C(c1ccncc1)C1CC1, C10H11N**

22
C=C(c1ccncc1)C1CC1 C10H11N
H -1.202 1.542 -3.269
C 0.787 -1.724 1.118
H -1.995 -0.206 1.031
C 1.496 -0.204 -2.887
H 0.617 -2.033 2.139
H 0.087 -0.136 3.309
C -0.473 0.914 -2.774
C -0.675 0.527 -1.454
N 0.589 0.565 -3.500
H 2.363 -0.474 -3.476
C -0.823 0.206 2.840
H -1.516 2.085 1.855
H -1.558 0.865 -0.932
C 1.384 -0.645 -1.578
C -0.982 -0.026 1.368
H 0.273 1.764 1.706
C 0.264 -0.287 -0.821
H -1.706 0.140 3.456
H 1.537 -2.262 0.558
C -0.714 1.363 1.884
C 0.071 -0.728 0.581
H 2.176 -1.245 -1.156

Vibrational wavenumbers, cm⁻¹: 10, 67, 134, 174, 239, 306, 365, 385, 441, 456, 572, 629, 677, 700, 735, 768, 797, 835, 845, 860, 879, 932, 955, 966, 981, 1003, 1010, 1056, 1085, 1092, 1107, 1119, 1136, 1143, 1204, 1224, 1248, 1253, 1299, 1358, 1417, 1438, 1455, 1472, 1516, 1534, 1595, 1643, 1678, 3143, 3145, 3153, 3162, 3172, 3174, 3206, 3213, 3232, 3245, 3251
Zero-point energy: 115.6 kcal/mol
Entropy at 298.15 K (vibrations below 60 cm^-1 counted as 60): 402.0 J/(mol K)
Rotational constants (GHz): 2.558, 0.720, 0.596